**Geometry of CC(=O)C[C@@H]1O[C@H]1[Si](C)(C)C, C8H16O2Si (calculated, isolated molecules, Å, at the energy minimum)**

Rotational constants (GHz): 1.700, 0.487, 0.440

27
CC(=O)C[C@@H]1O[C@H]1[Si](C)(C)C
C -0.271 -4.304 0.604
C 0.120 -2.869 0.366
O 0.656 -2.510 -0.659
C -0.192 -1.893 1.481
C 0.255 -0.501 1.155
O -0.377 0.541 1.888
C -0.642 0.425 0.454
Si 0.008 1.817 -0.622
C -1.034 3.333 -0.314
C -0.128 1.263 -2.398
C 1.781 2.138 -0.146
H -1.332 -4.370 0.844
H 0.278 -4.697 1.461
H -0.050 -4.898 -0.277
H -1.268 -1.899 1.670
H 0.282 -2.252 2.400
H 1.324 -0.371 1.027
H -1.637 0.027 0.259
H -0.698 4.172 -0.926
H -2.082 3.147 -0.551
H -0.975 3.634 0.733
H -1.168 1.099 -2.683
H 0.413 0.328 -2.550
H 0.287 2.010 -3.076
H 2.147 3.050 -0.620
H 1.871 2.262 0.933
H 2.432 1.319 -0.454